## Conformers, calculated (isolated molecules, atoms numbered as in the SMILES, hydrogens last, ±0.004 eV)

### C=C[C@H](CF)O/C=C\c1ccncc1

| conformer | shape | energy above the lowest (eV) |
| --- | --- | --- |
| 1 | C1-C2-C3-C4 111°; C2-C3-C4-F5 168°; C2-C3-O6-C7 -81°; C3-O6-C7-C8 172°; C7-C8-C9-C10 1° | 0.000 |
| 2 | C1-C2-C3-C4 121°; C2-C3-C4-F5 172°; C2-C3-O6-C7 -151°; C3-O6-C7-C8 -178°; C7-C8-C9-C10 6° | 0.018 |
| 3 | C1-C2-C3-C4 -118°; C2-C3-C4-F5 -53°; C2-C3-O6-C7 -69°; C3-O6-C7-C8 178°; C7-C8-C9-C10 176° | 0.031 |
| 4 | C1-C2-C3-C4 -115°; C2-C3-C4-F5 65°; C2-C3-O6-C7 -70°; C3-O6-C7-C8 173°; C7-C8-C9-C10 -178° | 0.042 |

### C=C/C=C(/C(=O)OC(C)=O)c1cccs1

| conformer | shape | energy above the lowest (eV) |
| --- | --- | --- |
| 1 | C1-C2-C3-C4 179°; C3-C4-C5-O6 -14°; C4-C5-O7-C8 -66°; C5-O7-C8-C9 165°; C3-C4-C11-C12 -71° | 0.000 |
| 2 | C1-C2-C3-C4 -175°; C3-C4-C5-O6 163°; C4-C5-O7-C8 143°; C5-O7-C8-C9 155°; C3-C4-C11-C12 41° | 0.044 |
| 3 | C1-C2-C3-C4 177°; C3-C4-C5-O6 -8°; C4-C5-O7-C8 170°; C5-O7-C8-C9 -46°; C3-C4-C11-C12 -56° | 0.054 |
| 4 | C1-C2-C3-C4 -177°; C3-C4-C5-O6 2°; C4-C5-O7-C8 151°; C5-O7-C8-C9 155°; C3-C4-C11-C12 59° | 0.055 |
| 5 | C1-C2-C3-C4 -177°; C3-C4-C5-O6 168°; C4-C5-O7-C8 137°; C5-O7-C8-C9 156°; C3-C4-C11-C12 -135° | 0.056 |